Computed geometry (gas phase, Å, at the energy minimum):

20
C8H9NO2
H 0.2655 -1.5329 0.0894
C -0.1262 1.5545 -0.6233
H -1.1563 1.6609 3.4088
H -0.7664 -0.6503 3.5019
O 1.1242 -1.0776 -3.7483
H -1.1414 -1.5068 2.0073
C -0.1744 0.5336 0.3221
C -0.4722 -0.7748 2.4633
H 0.4195 1.4957 -2.7857
H -0.3614 2.5882 -0.4402
H 0.5370 -1.1903 2.4447
C -0.5304 0.5396 1.7390
O 0.9987 -2.6028 -2.1011
C 0.4725 -0.3602 -1.6264
C 0.8823 -1.4574 -2.4792
C -0.8934 1.6681 2.3614
H -0.9343 2.6145 1.8421
C 0.2796 0.9925 -1.8455
N 0.1927 -0.6147 -0.3133
H 1.3844 -1.8798 -4.2170
SMILES: C=C(C)c1ccc(C(=O)O)[nH]1

24
C10H13N
C -1.7399 -1.2191 2.9602
C -0.9164 -0.1314 2.3332
C -0.4198 -1.6021 0.2872
C 0.2711 -1.3831 -0.9329
H 2.4828 0.9990 -1.6053
H 0.6415 -0.4192 -3.6293
H -0.8947 -2.5146 0.6034
C 0.7704 1.6449 -2.8375
C 1.4935 0.6883 -1.9169
N 0.3355 0.4757 0.2639
C 0.7264 -0.0840 -0.9246
C -0.7134 1.0357 2.9627
H -2.5979 -1.4632 2.3337
C -0.3678 -0.4321 1.0193
H 0.4880 1.4354 0.5112
H 1.2653 2.5688 -3.0949
H -2.0989 -0.9122 3.9394
H -1.1462 1.2206 3.9348
H -1.1519 -2.1298 3.0768
H -0.3022 1.7058 -2.7315
H 0.4298 -2.0935 -1.7256
H 2.2192 0.4174 -3.9937
C 1.3389 0.3630 -3.3729
H -0.1134 1.8297 2.5394
SMILES: C=C(C)c1ccc(C2CC2)[nH]1

19
C7H10N2
C -0.0918 0.1862 0.0090
C 1.0029 -0.4066 -1.8878
H 0.1694 1.6478 -1.5955
H -0.7378 -0.6856 2.5201
H -0.3916 2.9041 0.5192
H 1.4727 -0.3738 -2.8554
H 2.2882 -2.9761 -0.6674
H 0.0575 -1.7775 0.8123
N 0.3184 -1.1274 0.0948
C 0.9757 -1.4917 -1.0447
C -1.0598 0.3149 2.2656
H -1.5995 0.8604 3.0254
C -0.8050 0.8736 1.0727
H -1.7676 2.7092 1.6110
H 1.5835 -3.0495 -2.1426
H -1.9157 2.2865 -0.1008
N 1.4277 -2.8179 -1.1737
C 0.3208 0.6495 -1.2232
C -1.2480 2.2740 0.7608
SMILES: C=C(C)c1ccc(N)[nH]1

23
C9H11NO2
C -2.5993 0.7415 -1.3121
O -1.7148 0.8281 -2.1252
H -1.6546 -0.3099 2.5811
H 1.0222 -0.7808 2.7381
N -0.0293 0.0518 -0.2316
H 0.0134 0.2831 -1.2075
H -4.6068 0.0696 -1.4439
H 3.1366 -1.7702 1.6354
H 3.4028 -0.0722 2.0032
H 3.7854 -0.3066 -1.4212
H -4.1702 1.3594 -2.5891
H 2.0473 0.0667 -1.8980
C -0.9271 -0.2495 1.7924
C 2.7516 -0.2079 -1.1249
H 4.3829 -0.8678 0.7652
H -4.4365 1.7191 -0.8620
C -1.1815 0.0829 0.4889
O -2.4191 0.3875 -0.0202
C 1.0075 -0.3017 0.6039
C 0.4700 -0.4935 1.8609
C 3.3867 -0.8044 1.1955
C -4.0504 0.9954 -1.5755
C 2.3833 -0.4207 0.1469
SMILES: C=C(C)c1ccc(OC(C)=O)[nH]1

25
C9H14NP
H -1.9475 -3.1125 -0.4218
H -0.5052 -1.1320 -3.4586
H -1.1647 2.4068 0.1434
C 0.2662 0.9552 0.9512
C 1.7251 0.9535 2.9300
H 2.0078 -0.0804 2.7857
H 1.2530 -1.2217 -3.2409
H -0.5936 3.1081 2.5040
C 0.4831 3.0194 2.3569
C 0.8719 1.5898 2.1150
H 0.7479 3.6418 1.5019
C -0.1380 -0.6439 -0.5943
H 0.3561 -2.6598 -3.7377
C -0.9516 0.4376 -0.8836
C 0.3165 -1.7629 -3.1196
H -1.6258 -3.8008 -2.0167
H 1.2782 -0.9020 0.9351
H -1.6500 0.4960 -1.7016
P 0.1219 -2.2587 -1.3621
H 0.9852 3.4079 3.2396
C -0.6973 1.4391 0.0808
H -2.2808 -2.1556 -1.8780
N 0.5863 -0.3031 0.5224
C -1.6045 -2.8829 -1.4290
H 2.1599 1.4615 3.7780
SMILES: C=C(C)c1ccc(P(C)C)[nH]1

23
C8H11NO2S
C -0.8201 -0.9059 -0.5847
N -0.5710 0.1885 0.1962
C 1.2424 -1.0834 0.2539
H 1.0634 2.9521 2.6019
H 3.3298 0.6111 1.4210
H 2.5481 -0.1571 2.7953
S -2.3397 -1.0383 -1.4097
C 0.2937 -1.7161 -0.5791
H 2.9391 1.5670 2.8539
H -1.2828 -1.0634 -3.5120
C -2.0162 -0.4219 -3.0330
H -1.2804 0.8625 0.4280
C 0.6816 0.0938 0.7305
H 2.2296 -1.4421 0.4871
C 2.5934 0.7619 2.2108
H -2.9652 -0.4601 -3.5639
H -0.3433 2.4977 1.5069
H -1.6600 0.6015 -2.9588
C 0.6188 2.2369 1.9261
O -3.2218 -0.1067 -0.7627
O -2.6803 -2.4209 -1.5347
C 1.2491 1.0925 1.6315
H 0.3917 -2.6497 -1.1045
SMILES: C=C(C)c1ccc(S(C)(=O)=O)[nH]1